Electron affinities of radicals, calculated (isolated molecules, 298.15 K, ±0.02 eV)

radical: anion | electron affinity (eV)
O=C([CH]c1ccco1)OO: O=C([CH-]c1ccco1)OO | 2.210
[O]OC(=O)Cc1ccco1: O=C(Cc1ccco1)O[O-] | 2.655
O=C1[CH]C([N+](=O)[O-])CCN1Cl: O=C1[CH-]C([N+](=O)[O-])CCN1Cl | 2.715
[C]#CNC(=S)NN: [C-]#CNC(=S)NN | 3.279
C#C[N]C(=S)NN: C#C[N-]C(=S)NN | 3.129
C#CNC(=S)[N]N: C#CNC(=S)[N-]N | 2.368
C#CNC(=S)N[NH]: C#CNC(=S)N[NH-] | 1.826
N[C](Cl)C(=O)OCC(F)(F)F: N[C-](Cl)C(=O)OCC(F)(F)F | 1.729
COC1[CH]C(=O)N(C(F)(F)F)CC1: COC1[CH-]C(=O)N(C(F)(F)F)CC1 | 2.352
CC[C]1CC(C(C)=O)OC1=O: CC[C-]1CC(C(C)=O)OC1=O | 1.991
CCC1C[C](C(C)=O)OC1=O: CCC1C[C-](C(C)=O)OC1=O | 1.805
[CH2]C(=O)C1CC(CC)C(=O)O1: [CH2-]C(=O)C1CC(CC)C(=O)O1 | 2.416
CO[C](O)C(=O)Cc1cccs1: CO[C-](O)C(=O)Cc1cccs1 | 1.417
COC([O])C(=O)Cc1cccs1: COC([O-])C(=O)Cc1cccs1 | 2.897
COC(O)C(=O)[CH]c1cccs1: COC(O)C(=O)[CH-]c1cccs1 | 2.385
[O]CCPCCO: [O-]CCPCCO | 2.903
[CH2]S(=O)(=O)NC(=O)NC1CC1: [CH2-]S(=O)(=O)NC(=O)NC1CC1 | 2.738
CS(=O)(=O)[N]C(=O)NC1CC1: CS(=O)(=O)[N-]C(=O)NC1CC1 | 4.003
CS(=O)(=O)NC(=O)[N]C1CC1: CS(=O)(=O)NC(=O)[N-]C1CC1 | 3.043
[CH2]S(=O)(=O)c1ccc(C2CC2)cc1Br: [CH2-]S(=O)(=O)c1ccc(C2CC2)cc1Br | 2.475